**Enthalpies of homolysis (computed, gas phase, 298.15 K, from a machine-learned potential, ±2 kJ/mol)**

ClCc1c[nH]c2ccccc12:

bond	radicals formed	enthalpy of homolysis (kJ/mol)
C-Cl	[Cl] + [CH2]c1c[nH]c2ccccc12	300
C-H	Cl[CH]c1c[nH]c2ccccc12 + [H]	368
N-H	ClCC1=C[N]c2ccccc21 + [H]	386
C-C	[CH2]Cl + [c]1c[nH]c2ccccc12	455
C-H	ClCc1c[nH]c2c[c]ccc12 + [H]	473
C-H	ClCc1c[nH]c2cc[c]cc12 + [H]	473
C-H	ClCc1c[nH]c2ccc[c]c12 + [H]	475
C-H	ClCc1c[nH]c2[c]cccc12 + [H]	475
C-H	ClCc1[c][nH]c2ccccc12 + [H]	500

Clc1ccc(-c2c[nH]c3ccccc23)cc1:

bond	radicals formed	enthalpy of homolysis (kJ/mol)
N-H	Clc1ccc(C2=C[N]c3ccccc32)cc1 + [H]	368
C-Cl	[Cl] + [c]1ccc(-c2c[nH]c3ccccc23)cc1	407
C-H	Clc1c[c]c(-c2c[nH]c3ccccc23)cc1 + [H]	470
C-H	Clc1ccc(-c2c[nH]c3ccc[c]c23)cc1 + [H]	470
C-H	Clc1ccc(-c2c[nH]c3c[c]ccc23)cc1 + [H]	473
C-H	Clc1ccc(-c2c[nH]c3cc[c]cc23)cc1 + [H]	473
C-H	Clc1ccc(-c2c[nH]c3[c]cccc23)cc1 + [H]	475
C-H	Clc1[c]cc(-c2c[nH]c3ccccc23)cc1 + [H]	478
C-H	Clc1ccc(-c2[c][nH]c3ccccc23)cc1 + [H]	499
C-C	Clc1cc[c]cc1 + [c]1c[nH]c2ccccc12	529

FC(F)(F)Oc1c[nH]c2ccccc12:

bond	radicals formed	enthalpy of homolysis (kJ/mol)
C-O	F[C](F)F + [O]c1c[nH]c2ccccc12	301
N-H	FC(F)(F)OC1=C[N]c2ccccc21 + [H]	373
C-H	FC(F)(F)Oc1c[nH]c2c[c]ccc12 + [H]	473
C-H	FC(F)(F)Oc1c[nH]c2cc[c]cc12 + [H]	474
C-H	FC(F)(F)Oc1c[nH]c2[c]cccc12 + [H]	476
C-H	FC(F)(F)Oc1c[nH]c2ccc[c]c12 + [H]	478
C-O	[O]C(F)(F)F + [c]1c[nH]c2ccccc12	480
C-H	FC(F)(F)Oc1[c][nH]c2ccccc12 + [H]	507
C-F	[F] + F[C](F)Oc1c[nH]c2ccccc12	537

FC(F)c1c[nH]c2ccccc12:

bond	radicals formed	enthalpy of homolysis (kJ/mol)
N-H	FC(F)C1=C[N]c2ccccc21 + [H]	394
C-H	F[C](F)c1c[nH]c2ccccc12 + [H]	398
C-F	[F] + F[CH]c1c[nH]c2ccccc12	456
C-H	FC(F)c1c[nH]c2c[c]ccc12 + [H]	473
C-H	FC(F)c1c[nH]c2cc[c]cc12 + [H]	474
C-H	FC(F)c1c[nH]c2ccc[c]c12 + [H]	475
C-H	FC(F)c1c[nH]c2[c]cccc12 + [H]	475
C-C	F[CH]F + [c]1c[nH]c2ccccc12	477
C-H	FC(F)c1[c][nH]c2ccccc12 + [H]	500

Fc1c[nH]c2ccccc12:

bond	radicals formed	enthalpy of homolysis (kJ/mol)
N-H	FC1=C[N]c2ccccc21 + [H]	368
C-H	Fc1c[nH]c2c[c]ccc12 + [H]	473
C-H	Fc1c[nH]c2cc[c]cc12 + [H]	474
C-H	Fc1c[nH]c2[c]cccc12 + [H]	476
C-H	Fc1c[nH]c2ccc[c]c12 + [H]	477
C-H	Fc1[c][nH]c2ccccc12 + [H]	506
C-F	[F] + [c]1c[nH]c2ccccc12	533

Fc1ccc(-c2c[nH]c3ccccc23)cc1:

bond	radicals formed	enthalpy of homolysis (kJ/mol)
N-H	Fc1ccc(C2=C[N]c3ccccc32)cc1 + [H]	368
C-H	Fc1ccc(-c2c[nH]c3ccc[c]c23)cc1 + [H]	471
C-H	Fc1c[c]c(-c2c[nH]c3ccccc23)cc1 + [H]	473
C-H	Fc1ccc(-c2c[nH]c3c[c]ccc23)cc1 + [H]	473
C-H	Fc1ccc(-c2c[nH]c3cc[c]cc23)cc1 + [H]	473
C-H	Fc1ccc(-c2c[nH]c3[c]cccc23)cc1 + [H]	475
C-H	Fc1[c]cc(-c2c[nH]c3ccccc23)cc1 + [H]	481
C-H	Fc1ccc(-c2[c][nH]c3ccccc23)cc1 + [H]	499
C-C	Fc1cc[c]cc1 + [c]1c[nH]c2ccccc12	528
C-F	[F] + [c]1ccc(-c2c[nH]c3ccccc23)cc1	530

N#Cc1ccc(-c2c[nH]c3ccccc23)cc1:

bond	radicals formed	enthalpy of homolysis (kJ/mol)
N-H	N#Cc1ccc(C2=C[N]c3ccccc32)cc1 + [H]	373
C-H	N#Cc1ccc(-c2c[nH]c3ccc[c]c23)cc1 + [H]	470
C-H	N#Cc1c[c]c(-c2c[nH]c3ccccc23)cc1 + [H]	471
C-H	N#Cc1ccc(-c2c[nH]c3c[c]ccc23)cc1 + [H]	473
C-H	N#Cc1ccc(-c2c[nH]c3cc[c]cc23)cc1 + [H]	473
C-H	N#Cc1ccc(-c2c[nH]c3[c]cccc23)cc1 + [H]	475
C-H	N#Cc1[c]cc(-c2c[nH]c3ccccc23)cc1 + [H]	478
C-H	N#Cc1ccc(-c2[c][nH]c3ccccc23)cc1 + [H]	499
C-C	N#Cc1cc[c]cc1 + [c]1c[nH]c2ccccc12	530
C-C	[C]#N + [c]1ccc(-c2c[nH]c3ccccc23)cc1	564

NC(=O)c1c[nH]c2ccccc12:

bond	radicals formed	enthalpy of homolysis (kJ/mol)
N-H	NC(=O)C1=C[N]c2ccccc21 + [H]	390
C-N	[NH2] + O=[C]c1c[nH]c2ccccc12	403
N-H	[NH]C(=O)c1c[nH]c2ccccc12 + [H]	455
C-C	N[C]=O + [c]1c[nH]c2ccccc12	458
C-H	NC(=O)c1c[nH]c2ccc[c]c12 + [H]	465
C-H	NC(=O)c1c[nH]c2cc[c]cc12 + [H]	473
C-H	NC(=O)c1c[nH]c2c[c]ccc12 + [H]	474
C-H	NC(=O)c1c[nH]c2[c]cccc12 + [H]	475
C-H	NC(=O)c1[c][nH]c2ccccc12 + [H]	496